Bond lengths and angles of CC(C)(C)[C@H]1CCC[C@@H](C(=O)Nc2ccc(OCF)cc2)CC1, calculated (gas phase, atoms numbered as in the SMILES, hydrogens last)

bond	length (Å)
C1-C2	1.530
C2-C3	1.529
C2-C4	1.530
C2-C5	1.553
C5-C6	1.537
C6-C7	1.530
C7-C8	1.525
C8-C9	1.528
C9-C10	1.519
C10=O11	1.217
C10-N12	1.370
N12-C13	1.407
C13:C14	1.398
C14:C15	1.383
C15:C16	1.390
C16-O17	1.379
O17-C18	1.376
C18-F19	1.380
C16:C20	1.387
C20:C21	1.394
C9-C22	1.541
C22-C23	1.528
C23-C5	1.535
C21:C13	1.392

angle	value (degrees)
C1-C2-C3	108.9
C1-C2-C4	107.3
C1-C2-C5	110.3
C3-C2-C4	109.0
C3-C2-C5	111.7
C4-C2-C5	109.5
C2-C5-C6	113.1
C2-C5-C23	112.0
C6-C5-C23	112.4
C5-C6-C7	113.1
C6-C7-C8	116.5
C7-C8-C9	115.3
C8-C9-C10	109.2
C8-C9-C22	111.8